# Conformers (computed, isolated molecules, atoms numbered as in the SMILES, hydrogens last, ±0.1 kcal/mol)

## CC(C)C[C@@H](C)COC(=O)Sc1nn[nH]n1

{"conformer": "1", "shape": "C1-C2-C4-C5 -59°; C2-C4-C5-C6 -176°; C4-C5-C7-O8 -54°; C5-C7-O8-C9 -175°; C7-O8-C9-O10 4°", "energy_above_the_lowest_kcal_per_mol": 0.00}
{"conformer": "2", "shape": "C1-C2-C4-C5 59°; C2-C4-C5-C6 65°; C4-C5-C7-O8 60°; C5-C7-O8-C9 87°; C7-O8-C9-O10 9°", "energy_above_the_lowest_kcal_per_mol": 0.55}
{"conformer": "3", "shape": "C1-C2-C4-C5 -180°; C2-C4-C5-C6 59°; C4-C5-C7-O8 63°; C5-C7-O8-C9 -178°; C7-O8-C9-O10 0°", "energy_above_the_lowest_kcal_per_mol": 0.58}
{"conformer": "4", "shape": "C1-C2-C4-C5 -180°; C2-C4-C5-C6 57°; C4-C5-C7-O8 173°; C5-C7-O8-C9 171°; C7-O8-C9-O10 3°", "energy_above_the_lowest_kcal_per_mol": 0.93}
{"conformer": "5", "shape": "C1-C2-C4-C5 60°; C2-C4-C5-C6 -83°; C4-C5-C7-O8 170°; C5-C7-O8-C9 102°; C7-O8-C9-O10 2°", "energy_above_the_lowest_kcal_per_mol": 3.63}

## CC(C)C[C@@H](C)Cc1nnnc2c1CCNC2

{"conformer": "1", "shape": "C1-C2-C4-C5 -55°; C2-C4-C5-C6 178°; C4-C5-C7-C8 174°; C5-C7-C8-N9 -71°", "energy_above_the_lowest_kcal_per_mol": 0.00}
{"conformer": "2", "shape": "C1-C2-C4-C5 179°; C2-C4-C5-C6 177°; C4-C5-C7-C8 178°; C5-C7-C8-N9 100°", "energy_above_the_lowest_kcal_per_mol": 0.19}
{"conformer": "3", "shape": "C1-C2-C4-C5 179°; C2-C4-C5-C6 61°; C4-C5-C7-C8 64°; C5-C7-C8-N9 72°", "energy_above_the_lowest_kcal_per_mol": 0.53}
{"conformer": "4", "shape": "C1-C2-C4-C5 -59°; C2-C4-C5-C6 169°; C4-C5-C7-C8 74°; C5-C7-C8-N9 60°", "energy_above_the_lowest_kcal_per_mol": 0.78}
{"conformer": "5", "shape": "C1-C2-C4-C5 -180°; C2-C4-C5-C6 60°; C4-C5-C7-C8 67°; C5-C7-C8-N9 -95°", "energy_above_the_lowest_kcal_per_mol": 0.87}

## CC(C)C[C@@H](C[C@@H](O)c1ccncn1)c1nsnc1O

{"conformer": "1", "shape": "C1-C2-C4-C5 -56°; C2-C4-C5-C6 177°; C4-C5-C6-C7 -179°; C5-C6-C7-O8 50°; C6-C7-O8-H34 130°; hydrogen bond O8-H···N14 1.93 Å; hydrogen bond O20-H···O8 1.81 Å", "energy_above_the_lowest_kcal_per_mol": 0.00}
{"conformer": "2", "shape": "C1-C2-C4-C5 -68°; C2-C4-C5-C6 152°; C4-C5-C6-C7 -108°; C5-C6-C7-O8 -61°; C6-C7-O8-H34 130°; hydrogen bond O8-H···N14 1.92 Å; hydrogen bond O20-H···O8 1.80 Å", "energy_above_the_lowest_kcal_per_mol": 3.02}
{"conformer": "3", "shape": "C1-C2-C4-C5 -60°; C2-C4-C5-C6 171°; C4-C5-C6-C7 49°; C5-C6-C7-O8 72°; C6-C7-O8-H34 -55°; hydrogen bond O8-H···N16 1.93 Å", "energy_above_the_lowest_kcal_per_mol": 3.25}
{"conformer": "4", "shape": "C1-C2-C4-C5 178°; C2-C4-C5-C6 59°; C4-C5-C6-C7 -178°; C5-C6-C7-O8 -69°; C6-C7-O8-H34 124°; hydrogen bond O8-H···N14 1.96 Å", "energy_above_the_lowest_kcal_per_mol": 3.82}

## CC(C)C[C@@H](C[C@H](O)c1ccncn1)c1nsnc1O

{"conformer": "1", "shape": "C1-C2-C4-C5 72°; C2-C4-C5-C6 170°; C4-C5-C6-C7 176°; C5-C6-C7-O8 45°; C6-C7-O8-H34 -62°; hydrogen bond O8-H···N16 2.27 Å", "energy_above_the_lowest_kcal_per_mol": 0.00}
{"conformer": "2", "shape": "C1-C2-C4-C5 -58°; C2-C4-C5-C6 -179°; C4-C5-C6-C7 173°; C5-C6-C7-O8 49°; C6-C7-O8-H34 -63°; hydrogen bond O20-H···N14 2.07 Å", "energy_above_the_lowest_kcal_per_mol": 0.55}
{"conformer": "3", "shape": "C1-C2-C4-C5 78°; C2-C4-C5-C6 176°; C4-C5-C6-C7 -174°; C5-C6-C7-O8 49°; C6-C7-O8-H34 166°", "energy_above_the_lowest_kcal_per_mol": 1.26}
{"conformer": "4", "shape": "C1-C2-C4-C5 67°; C2-C4-C5-C6 161°; C4-C5-C6-C7 85°; C5-C6-C7-O8 -54°; C6-C7-O8-H34 79°; hydrogen bond O8-H···N16 2.09 Å", "energy_above_the_lowest_kcal_per_mol": 1.67}
{"conformer": "5", "shape": "C1-C2-C4-C5 -69°; C2-C4-C5-C6 77°; C4-C5-C6-C7 -123°; C5-C6-C7-O8 -60°; C6-C7-O8-H34 -112°; hydrogen bond O8-H···N14 1.93 Å; hydrogen bond O20-H···O8 1.75 Å", "energy_above_the_lowest_kcal_per_mol": 1.93}